## Computed enthalpies of isomers (isolated molecules, 298.15 K)

### C6H4N2O2S (±2 kJ/mol)

| isomer | ΔH relative to the lowest isomer listed (kJ/mol) |
| --- | --- |
| C#CSc1cc([N+](=O)[O-])c[nH]1 | 437.9 |
| C#Cc1cc(SC(=O)O)[nH]n1 | 141.8 |
| COC(=O)c1csc(C#N)n1 | 10.0 |
| CC(=O)Oc1csc(C#N)n1 | 0.0 |

### C4H9ClN2O (±1.5 kJ/mol)

| isomer | ΔH relative to the lowest isomer listed (kJ/mol) |
| --- | --- |
| NN1CCO[C@H](Cl)C1 | 201.6 |
| NCN(C=O)CCCl | 60.2 |
| NCCNC(=O)CCl | 33.5 |
| CNC(=O)[C@H](N)CCl | 21.0 |
| CCNC(=O)NCCl | 0.0 |

### C9H9BN4O4 (±1.2 kJ/mol)

| isomer | ΔH relative to the lowest isomer listed (kJ/mol) |
| --- | --- |
| OCc1ncc2ncnc(B(O)O)c2c1/C=N\O | 7.9 |
| OCc1ncc2ncnc(B(O)O)c2c1/C=N/O | 0.0 |

### C14H13Cl (±3 kJ/mol)

| isomer | ΔH relative to the lowest isomer listed (kJ/mol) |
| --- | --- |
| C#CC[C@H]1C[C@@H]1/C=C/c1ccc(Cl)cc1 | 316.5 |
| CC#C/C=C\[C@H]1C[C@@H]1c1ccc(Cl)cc1 | 297.7 |
| C#CCC1=CCC[C@H]1c1ccc(Cl)cc1 | 229.1 |
| Clc1ccc(C2=C[C@H]3C=CC[C@@H]2C3)cc1 | 112.1 |
| Cc1ccc([C@H](Cl)c2ccccc2)cc1 | 15.0 |
| Clc1ccc(CCc2ccccc2)cc1 | 13.9 |
| Clc1cccc(CCc2ccccc2)c1 | 13.1 |
| Cl[C@H](Cc1ccccc1)c1ccccc1 | 11.8 |
| Cc1c(Cl)cccc1Cc1ccccc1 | 8.1 |
| CCc1ccc(-c2ccc(Cl)cc2)cc1 | 1.5 |
| Cc1ccc(-c2ccc(CCl)cc2)cc1 | 0.0 |

### C12H15N5O5S2 (±1.4 kJ/mol)

| isomer | ΔH relative to the lowest isomer listed (kJ/mol) |
| --- | --- |
| N#C[C@H]1CC[C@](NS(=O)(=O)c2nnns2)(C(=O)O)[C@H]2CCOC[C@@H]12 | 20.8 |
| N#C[C@H]1CC[C@@](NS(=O)(=O)c2nnns2)(C(=O)O)[C@H]2CCOC[C@@H]12 | 15.3 |
| N#C[C@H]1CC[C@](NS(=O)(=O)c2nnns2)(C(=O)O)[C@@H]2CCOC[C@H]12 | 4.1 |
| N#C[C@H]1CC[C@@](NS(=O)(=O)c2nnns2)(C(=O)O)[C@H]2CCOC[C@H]12 | 0.0 |

### C7H10O3S (±0.9 kJ/mol)

| isomer | ΔH relative to the lowest isomer listed (kJ/mol) |
| --- | --- |
| CSCC(=O)/C=C(/O)C(C)=O | 37.1 |
| CSCC(=O)/C=C(\O)C(C)=O | 0.0 |